**Electron affinities of radicals (calculated, isolated molecules, 298.15 K, ±0.02 eV)**

radical                               anion                                  electron affinity (eV)
CN(C)C[N]Cc1ccccc1                    CN(C)C[N-]Cc1ccccc1                    1.274
CC(=O)[CH]OC(=O)CC(C)C                CC(=O)[CH-]OC(=O)CC(C)C                1.940
CC(=O)COC(=O)[CH]C(C)C                CC(=O)COC(=O)[CH-]C(C)C                2.018
[CH2]C(=O)COC(=O)CC(C)C               [CH2-]C(=O)COC(=O)CC(C)C               2.153
C#Cc1cccc(CCC[O])c1                   C#Cc1cccc(CCC[O-])c1                   2.208
COC(=O)[CH]N=Cc1ccc([N+](=O)[O-])cc1  COC(=O)[CH-]N=Cc1ccc([N+](=O)[O-])cc1  2.685
O=C(O)c1cncc([S])c1                   O=C(O)c1cncc([S-])c1                   2.898
[C]#Cc1cccc(CCCO)c1                   [C-]#Cc1cccc(CCCO)c1                   3.255
N#Cc1cnc(C([NH])=O)cn1                N#Cc1cnc(C([NH-])=O)cn1                3.703
[C]#Cc1nc(F)cs1                       [C-]#Cc1nc(F)cs1                       3.746
[O]C(=O)c1cncc(S)c1                   O=C([O-])c1cncc(S)c1                   3.985